# Dissociation curves (computed, isolated molecules, molecules kept rigid in the shapes that they have in contact, zero with the same shapes far apart, machine-learned potential, ±0.4 kJ/mol)

## O=CC/C=C/F and water, O, O···H

distance (Å): interaction energy (kJ/mol)
1.56: -15.4
1.76: -29.8
1.96: -32.9
2.16: -31.3
2.36: -27.9
2.66: -22.2
2.96: -17.1
3.46: -10.7
3.96: -6.4
4.96: -2.4
5.96: -0.9
7.96: -0.3

## CC(=S)CF and methanethiol, CS, S···S

3.62: -10.7
3.82: -15.4
4.02: -16.5
4.22: -15.7
4.42: -14.1
4.72: -11.1
5.02: -8.4
5.52: -5.0
6.02: -3.0
7.02: -1.1
8.02: -0.4
10.02: -0.1

## hydrogen fluoride, F and cyclopentane, C1CCCC1, H···C

1.91: -1.1
2.11: -7.7
2.31: -9.1
2.51: -8.4
2.71: -7.1
3.01: -5.0
3.31: -3.4
3.81: -1.8
4.31: -1.0
5.31: -0.4
6.31: -0.2
8.31: -0.1

## N/N=C/B(O)O and acetone, CC(C)=O, H···O

1.42: -9.8
1.62: -31.3
1.82: -35.8
2.02: -33.5
2.22: -28.8
2.52: -21.4
2.82: -15.5
3.32: -8.9
3.82: -5.3
4.82: -2.1
5.82: -0.9
7.82: -0.3

## C[C@@H](Cl)CF and fluoroform, FC(F)F, Cl···C

3.27: -4.9
3.47: -9.9
3.67: -11.0
3.87: -10.4
4.07: -9.1
4.37: -6.9
4.67: -5.1
5.17: -3.0
5.67: -1.8
6.67: -0.7
7.67: -0.3
9.67: -0.1

## benzene, c1ccccc1 and cyclopentane, C1CCCC1, C···C

3.26: -6.8
3.46: -13.0
3.66: -14.3
3.86: -13.4
4.06: -11.7
4.36: -8.9
4.66: -6.5
5.16: -3.9
5.66: -2.3
6.66: -0.9
7.66: -0.4
9.66: -0.1